Bond strengths, computed (gas phase, 298.15 K, ±2 kJ/mol):

COCNC(=O)C(N)S(C)(=O)=O

bond,radicals formed,bond dissociation enthalpy (kJ/mol)
N-H,COC[N]C(=O)C(N)S(C)(=O)=O + [H] (hydrogen atom),471.9
C-H,[CH2]S(=O)(=O)C(N)C(=O)NCOC + [H] (hydrogen atom),435.6
C-N,COC[NH] + CS(=O)(=O)C(N)[C]=O,432.7
N-H,COCNC(=O)C([NH])S(C)(=O)=O + [H] (hydrogen atom),428.0
C-N,[CH2]OC + CS(=O)(=O)C(N)C([NH])=O,417.2
C-H,[CH2]OCNC(=O)C(N)S(C)(=O)=O + [H] (hydrogen atom),409.2
C-H,CO[CH]NC(=O)C(N)S(C)(=O)=O + [H] (hydrogen atom),396.4
C-N,COCNC(=O)[CH]S(C)(=O)=O + [NH2] (amino radical),376.4
C-O,[CH3] (methyl radical) + CS(=O)(=O)C(N)C(=O)NC[O],358.9
C-O,C[O] (methoxy radical) + [CH2]NC(=O)C(N)S(C)(=O)=O,346.0
C-H,COCNC(=O)[C](N)S(C)(=O)=O + [H] (hydrogen atom),341.0
C-C,COCN[C]=O + CS(=O)(=O)[CH]N,332.8
C-S,COCNC(=O)C(N)[S](=O)=O + [CH3] (methyl radical),298.8
C-S,COCNC(=O)[CH]N + C[S](=O)=O,262.6

COCNC(=O)C(N)SC

bond,radicals formed,bond dissociation enthalpy (kJ/mol)
N-H,COC[N]C(=O)C(N)SC + [H] (hydrogen atom),454.2
N-H,COCNC(=O)C([NH])SC + [H] (hydrogen atom),432.1
C-N,COC[NH] + CSC(N)[C]=O,415.3
C-H,[CH2]OCNC(=O)C(N)SC + [H] (hydrogen atom),406.3
C-N,[CH2]OC + CSC(N)C([NH])=O,403.2
C-H,[CH2]SC(N)C(=O)NCOC + [H] (hydrogen atom),395.9
C-H,CO[CH]NC(=O)C(N)SC + [H] (hydrogen atom),393.6
C-O,[CH3] (methyl radical) + CSC(N)C(=O)NC[O],352.4
C-O,C[O] (methoxy radical) + [CH2]NC(=O)C(N)SC,345.2
C-C,COCN[C]=O + CS[CH]N,330.5
C-H,COCNC(=O)[C](N)SC + [H] (hydrogen atom),329.0
C-N,COCNC(=O)[CH]SC + [NH2] (amino radical),319.4
C-S,COCNC(=O)C(N)[S] + [CH3] (methyl radical),316.4
C-S,COCNC(=O)[CH]N + C[S],264.8

COCNC(=O)C(N)c1ccc(OC)cc1

bond,radicals formed,bond dissociation enthalpy (kJ/mol)
C-H,COCNC(=O)C(N)c1[c]cc(OC)cc1 + [H] (hydrogen atom),472.2
C-H,COCNC(=O)C(N)c1c[c]c(OC)cc1 + [H] (hydrogen atom),471.5
N-H,COC[N]C(=O)C(N)c1ccc(OC)cc1 + [H] (hydrogen atom),453.7
C-O,COCNC(=O)C(N)c1cc[c]cc1 + C[O] (methoxy radical),417.7
N-H,COCNC(=O)C([NH])c1ccc(OC)cc1 + [H] (hydrogen atom),414.4
C-N,COC[NH] + COc1ccc(C(N)[C]=O)cc1,411.0
C-H,[CH2]Oc1ccc(C(N)C(=O)NCOC)cc1 + [H] (hydrogen atom),409.0
C-N,[CH2]OC + COc1ccc(C(N)C([NH])=O)cc1,404.7
C-H,[CH2]OCNC(=O)C(N)c1ccc(OC)cc1 + [H] (hydrogen atom),404.7
C-H,CO[CH]NC(=O)C(N)c1ccc(OC)cc1 + [H] (hydrogen atom),388.6
C-C,COCNC(=O)[CH]N + COc1cc[c]cc1,384.5
C-O,[CH3] (methyl radical) + COc1ccc(C(N)C(=O)NC[O])cc1,346.3
C-O,C[O] (methoxy radical) + [CH2]NC(=O)C(N)c1ccc(OC)cc1,337.9
C-H,COCNC(=O)[C](N)c1ccc(OC)cc1 + [H] (hydrogen atom),314.0
C-N,COCNC(=O)[CH]c1ccc(OC)cc1 + [NH2] (amino radical),307.9
C-C,COCN[C]=O + COc1ccc([CH]N)cc1,293.0
C-O,COCNC(=O)C(N)c1ccc([O])cc1 + [CH3] (methyl radical),269.0

COCNC(=O)C(N)c1ccccc1

bond,radicals formed,bond dissociation enthalpy (kJ/mol)
C-H,COCNC(=O)C(N)c1[c]cccc1 + [H] (hydrogen atom),474.8
C-H,COCNC(=O)C(N)c1cc[c]cc1 + [H] (hydrogen atom),472.5
C-H,COCNC(=O)C(N)c1c[c]ccc1 + [H] (hydrogen atom),471.7
N-H,COC[N]C(=O)C(N)c1ccccc1 + [H] (hydrogen atom),467.0
N-H,COCNC(=O)C([NH])c1ccccc1 + [H] (hydrogen atom),424.5
C-N,COC[NH] + NC([C]=O)c1ccccc1,420.7
C-N,[CH2]OC + [NH]C(=O)C(N)c1ccccc1,412.5
C-H,[CH2]OCNC(=O)C(N)c1ccccc1 + [H] (hydrogen atom),407.1
C-H,CO[CH]NC(=O)C(N)c1ccccc1 + [H] (hydrogen atom),397.6
C-C,COCNC(=O)[CH]N + [c]1ccccc1 (phenyl radical),389.0
C-O,[CH3] (methyl radical) + NC(C(=O)NC[O])c1ccccc1,357.1
C-O,C[O] (methoxy radical) + [CH2]NC(=O)C(N)c1ccccc1,347.2
C-H,COCNC(=O)[C](N)c1ccccc1 + [H] (hydrogen atom),323.0
C-N,COCNC(=O)[CH]c1ccccc1 + [NH2] (amino radical),308.3
C-C,COCN[C]=O + N[CH]c1ccccc1,297.5